**Bond dissociation enthalpy by substituent, computed (gas phase, 298.15 K, from a machine-learned potential, ±2 kJ/mol)**

{"substituent": "H", "molecule": "CC(=O)ON1CCOCC1", "product": "CC(=O)ON1[CH]COCC1 + [H]", "bond_dissociation_enthalpy_kj_per_mol": 400}
{"substituent": "hydroxymethyl", "molecule": "CC(=O)ON1CCOC(CO)C1", "product": "CC(=O)ON1[CH]COC(CO)C1 + [H]", "bond_dissociation_enthalpy_kj_per_mol": 403}
{"substituent": "phenyl", "molecule": "CC(=O)ON1CCOC(c2ccccc2)C1", "product": "CC(=O)ON1[CH]COC(c2ccccc2)C1 + [H]", "bond_dissociation_enthalpy_kj_per_mol": 403}
{"substituent": "methylthio", "molecule": "CSC1CN(OC(C)=O)CCO1", "product": "CSC1CN(OC(C)=O)[CH]CO1 + [H]", "bond_dissociation_enthalpy_kj_per_mol": 406}
{"substituent": "carboxy", "molecule": "CC(=O)ON1CCOC(C(=O)O)C1", "product": "CC(=O)ON1[CH]COC(C(=O)O)C1 + [H]", "bond_dissociation_enthalpy_kj_per_mol": 407}